Relaxed molecules: calculated positions (Å); atoms in no particular order

atom	x (Å)	y (Å)	z (Å)
C1	1.697	-0.534	-3.184
C2	-1.088	-0.531	0.783
C3	1.316	0.014	1.385
H4	-3.573	-1.088	1.829
H5	1.818	-1.902	-1.535
H6	2.341	-0.076	1.025
H7	-3.035	-1.702	3.416
H8	0.513	3.606	1.987
C9	0.390	1.444	-2.804
C10	0.114	1.016	-1.510
C11	1.418	-0.960	-1.890
H12	1.254	-0.519	2.334
H13	-1.366	0.517	0.915
H14	-0.495	1.634	-0.865
H15	-1.740	-0.916	-0.008
H16	-0.012	2.385	-3.154
C17	0.625	-0.193	-1.036
O18	-0.681	-2.057	2.580
C19	-1.446	-1.280	2.051
C20	1.182	0.672	-3.645
C21	1.009	1.425	1.612
H22	-2.852	0.015	2.989
C23	-2.818	-1.008	2.611
H24	1.395	1.005	-4.651
C25	0.733	2.583	1.809
H26	0.620	-1.735	0.415
H27	2.311	-1.146	-3.831
C28	0.372	-0.673	0.374

Bonds of each atom but hydrogen, with their lengths:
C1: C11 1.391, C20 1.390, H27 1.082
C2: H13 1.092, H15 1.095, C19 1.516, C28 1.523
C3: H6 1.090, H12 1.090, C21 1.462, C28 1.544
C9: C10 1.391, H16 1.081, C20 1.389
C10: C9 1.391, H14 1.081, C17 1.396
C11: C1 1.391, H5 1.083, C17 1.395
C17: C10 1.396, C11 1.395, C28 1.511
O18: C19 1.212
C19: C2 1.516, O18 1.212, C23 1.507
C20: C1 1.390, C9 1.389, H24 1.081
C21: C3 1.462, C25 1.207
C23: H4 1.090, H7 1.085, C19 1.507, H22 1.091
C25: H8 1.061, C21 1.207
C28: C2 1.523, C3 1.544, C17 1.511, H26 1.091

Double bond: O18=C19
Triple bond: C21#C25
Aromatic bonds: C1:C11, C1:C20, C9:C10, C9:C20, C10:C17, C11:C17

SMILES: C#CC[C@@H](CC(C)=O)c1ccccc1

Atoms in the order of the SMILES: C25, C21, C3, C28, C2, C19, C23, O18, C17, C11, C1, C20, C9, C10


atom	x (Å)	y (Å)	z (Å)
O1	1.874	-0.242	0.878
C2	-3.491	0.819	-1.408
C3	-4.398	1.944	-1.186
H4	-3.972	-0.112	-1.116
H5	3.624	-0.605	2.758
H6	-0.223	1.274	0.680
H7	0.794	-1.416	-0.461
C8	2.891	-1.174	0.852
O9	-1.565	-0.898	-1.438
C10	-1.401	0.066	-0.735
C11	4.002	-0.732	1.746
H12	4.374	0.233	1.410
O13	-2.327	1.051	-0.619
N14	-5.135	2.819	-1.031
H15	-3.231	0.752	-2.462
O16	2.844	-2.171	0.196
C17	0.780	-0.500	0.111
C18	-0.233	0.365	0.099
H19	4.793	-1.470	1.728

Bonds of each atom but hydrogen, with their lengths:
O1: C8 1.380, C17 1.361
C2: C3 1.462, H4 1.088, O13 1.425, H15 1.088
C3: C2 1.462, N14 1.154
C8: O1 1.380, C11 1.493, O16 1.194
O9: C10 1.204
C10: O9 1.204, O13 1.357, C18 1.466
C11: H5 1.088, C8 1.493, H12 1.087, H19 1.082
O13: C2 1.425, C10 1.357
N14: C3 1.154
O16: C8 1.194
C17: O1 1.361, H7 1.080, C18 1.332
C18: H6 1.079, C10 1.466, C17 1.332

Double bonds: C8=O16, O9=C10, C17=C18
Triple bond: C3#N14

SMILES: CC(=O)O/C=C/C(=O)OCC#N

Atoms in the order of the SMILES: C11, C8, O16, O1, C17, C18, C10, O9, O13, C2, C3, N14


atom	x (Å)	y (Å)	z (Å)
C1	-2.274	-2.379	-2.219
C2	-0.275	-1.316	-0.645
H3	-2.462	-3.877	-0.693
F4	1.194	3.683	3.417
C5	-0.585	-0.695	-1.844
C6	-1.940	-2.988	-1.016
F7	2.059	4.415	1.591
O8	0.135	2.385	1.086
H9	-0.056	0.195	-2.149
C10	1.347	2.192	1.621
C11	-1.597	-1.234	-2.629
C12	1.940	3.342	2.368
O13	0.788	-0.868	0.145
C14	0.753	0.386	0.606
N15	-0.247	1.211	0.429
C16	-0.933	-2.455	-0.217
H17	2.746	0.506	1.656
F18	3.152	3.010	2.810
H19	-1.853	-0.760	-3.565
H20	-3.056	-2.794	-2.837
C21	1.816	0.954	1.365
H22	-0.652	-2.910	0.721

Bonds of each atom but hydrogen, with their lengths:
C1: C6 1.389, C11 1.392, H20 1.080
C2: C5 1.385, O13 1.398, C16 1.383
F4: C12 1.332
C5: C2 1.385, H9 1.079, C11 1.390
C6: C1 1.389, H3 1.080, C16 1.392
F7: C12 1.330
O8: C10 1.339, N15 1.399
C10: O8 1.339, C12 1.494, C21 1.348
C11: C1 1.392, C5 1.390, H19 1.080
C12: F4 1.332, F7 1.330, C10 1.494, F18 1.332
O13: C2 1.398, C14 1.337
C14: O13 1.337, N15 1.308, C21 1.424
N15: O8 1.399, C14 1.308
C16: C2 1.383, C6 1.392, H22 1.080
F18: C12 1.332
C21: C10 1.348, C14 1.424, H17 1.073

Aromatic bonds: C1:C6, C1:C11, C2:C5, C2:C16, C5:C11, C6:C16, O8:C10, O8:N15, C10:C21, C14:N15, C14:C21

SMILES: FC(F)(F)c1cc(Oc2ccccc2)no1

Atoms in the order of the SMILES: F18, C12, F7, F4, C10, C21, C14, O13, C2, C5, C11, C1, C6, C16, N15, O8